## Enthalpies of homolysis, calculated (gas phase, 298.15 K, some bonds left out, machine-learned potential, ±0.5 kcal/mol)

### Oc1oc(C2CC2)cc1Br

bond	radicals formed	enthalpy of homolysis (kcal/mol)
C-C	Oc1o[c]cc1Br + [CH]1CC1	121.7
C-H	Oc1oc(C2CC2)[c]c1Br + hydrogen atom, [H]	120.8
C-O	hydroxyl radical, [OH] + Brc1[c]oc(C2CC2)c1	118.5
C-H	Oc1oc(C2[CH]C2)cc1Br + hydrogen atom, [H]	108.2
C-H	Oc1oc([C]2CC2)cc1Br + hydrogen atom, [H]	93.8
C-Br	Oc1[c]cc(C2CC2)o1 + bromine atom, [Br]	87.4
O-H	[O]c1oc(C2CC2)cc1Br + hydrogen atom, [H]	63.6

### Oc1oc(S)cc1C1CC1

bond	radicals formed	enthalpy of homolysis (kcal/mol)
C-C	Oc1[c]cc(S)o1 + [CH]1CC1	120.8
C-H	Oc1oc(S)[c]c1C1CC1 + hydrogen atom, [H]	119.9
C-O	hydroxyl radical, [OH] + Sc1cc(C2CC2)[c]o1	118.0
C-H	Oc1oc(S)cc1C1[CH]C1 + hydrogen atom, [H]	109.3
C-H	Oc1oc(S)cc1[C]1CC1 + hydrogen atom, [H]	97.9
C-S	Oc1o[c]cc1C1CC1 + sulfanyl radical, [SH]	96.0
S-H	Oc1oc([S])cc1C1CC1 + hydrogen atom, [H]	68.0

### C#CCc1cc(-c2ccccc2)no1

bond	radicals formed	enthalpy of homolysis (kcal/mol)
C-H	[C]#CCc1cc(-c2ccccc2)no1 + hydrogen atom, [H]	133.7
C-C	C#CCc1c[c]no1 + phenyl radical, [c]1ccccc1	123.3
C-H	C#CCc1[c]c(-c2ccccc2)no1 + hydrogen atom, [H]	121.3
C-H	C#CCc1cc(-c2cc[c]cc2)no1 + hydrogen atom, [H]	113.0
C-H	C#CCc1cc(-c2c[c]ccc2)no1 + hydrogen atom, [H]	112.8
C-H	C#CCc1cc(-c2[c]cccc2)no1 + hydrogen atom, [H]	112.6
C-C	[C]#C + [CH2]c1cc(-c2ccccc2)no1	111.3
C-C	C#C[CH2] + [c]1cc(-c2ccccc2)no1	99.2
C-H	C#C[CH]c1cc(-c2ccccc2)no1 + hydrogen atom, [H]	80.2